# Calculated geometry of CCO/C=C\c1ncc(C[C@H]2C[C@H]3O[C@H]3OCS2)o1, C13H17NO4S (gas phase, Å, at the energy minimum)

Rotational constants (GHz): 0.403, 0.363, 0.233

36
C13H17NO4S
O -2.561 1.525 -0.276
O 1.229 -1.121 0.487
C 0.602 3.338 1.636
H 1.191 3.542 -0.439
H 0.165 4.333 1.703
C -1.548 -2.072 -0.011
H 3.022 2.395 0.039
H -0.793 -0.104 0.487
H -2.485 -2.617 0.124
H -1.933 -0.764 1.630
C 2.481 1.456 0.088
H 1.613 3.377 2.041
H -3.822 -0.080 0.313
C -0.746 -0.365 -2.124
O 1.139 1.546 0.088
C -0.450 -2.879 0.703
H -0.076 -0.033 -1.335
C 0.608 2.873 0.198
O -1.788 0.573 -2.353
H -0.197 -0.405 -3.060
H 4.220 0.313 0.026
C -2.829 0.117 -0.080
H -0.534 -3.929 0.422
C 2.543 -1.020 0.154
C 2.079 -3.089 0.041
N 3.102 -2.163 -0.108
H -0.403 2.801 -0.195
C -2.781 0.708 -1.419
C 3.145 0.290 0.103
H 0.010 2.658 2.246
C 0.939 -2.456 0.401
C -1.717 -0.669 0.563
H -3.713 0.929 -1.922
H 2.234 -4.139 -0.130
S -1.309 -2.047 -1.824
H -0.637 -2.820 1.780